Torsional energies, calculated (isolated molecules, the rest relaxed at each angle, atoms numbered as in the SMILES, hydrogens last, machine-learned potential, ±0.1 kcal/mol):

**N=C(CF)c1cccs1**

| N1-C2-C3-F4 angle (degrees) | torsional energy (kcal/mol) |
| --- | --- |
| 0 | 2.3 |
| 15 | 2.6 |
| 30 | 3.3 |
| 45 | 3.7 |
| 60 | 3.6 |
| 75 | 2.9 |
| 90 | 1.7 |
| 105 | 0.7 |
| 120 | 0.0 |
| 135 | 0.0 |
| 150 | 0.5 |
| 165 | 1.3 |
| 180 | 1.9 |
| 195 | 1.3 |
| 210 | 0.5 |
| 225 | 0.0 |
| 240 | 0.0 |
| 255 | 0.7 |
| 270 | 1.7 |
| 285 | 2.9 |
| 300 | 3.6 |
| 315 | 3.7 |
| 330 | 3.3 |
| 345 | 2.6 |

**O=C1C=C(c2ccncc2)C(=O)O1**

| C3-C4-C5-C6 angle (degrees) | torsional energy (kcal/mol) |
| --- | --- |
| 0 | 0.1 |
| 15 | 0.0 |
| 30 | 0.2 |
| 45 | 0.8 |
| 60 | 1.9 |
| 75 | 3.1 |
| 90 | 3.6 |
| 105 | 3.1 |
| 120 | 1.9 |
| 135 | 0.8 |
| 150 | 0.1 |
| 165 | 0.0 |
| 180 | 0.1 |
| 195 | 0.0 |
| 210 | 0.1 |
| 225 | 0.8 |
| 240 | 1.9 |
| 255 | 3.1 |
| 270 | 3.6 |
| 285 | 3.1 |
| 300 | 1.9 |
| 315 | 0.8 |
| 330 | 0.2 |
| 345 | 0.0 |

**N=CC[C@@H]1CO1**

| C2-C3-C4-C5 angle (degrees) | torsional energy (kcal/mol) |
| --- | --- |
| 0 | 0.8 |
| 15 | 0.5 |
| 30 | 1.2 |
| 45 | 1.8 |
| 60 | 2.5 |
| 75 | 3.4 |
| 90 | 3.4 |
| 105 | 2.2 |
| 120 | 0.8 |
| 135 | 0.0 |
| 150 | 0.0 |
| 165 | 0.6 |
| 180 | 1.6 |
| 195 | 2.4 |
| 210 | 2.5 |
| 225 | 1.9 |
| 240 | 1.1 |
| 255 | 0.5 |
| 270 | 0.4 |
| 285 | 0.9 |
| 300 | 1.6 |
| 315 | 2.2 |
| 330 | 2.1 |
| 345 | 1.5 |

**CC#C[C@@H](C)C=O**

| C3-C4-C6-O7 angle (degrees) | torsional energy (kcal/mol) |
| --- | --- |
| 0 | 1.7 |
| 15 | 2.0 |
| 30 | 2.5 |
| 45 | 2.9 |
| 60 | 2.9 |
| 75 | 2.4 |
| 90 | 1.6 |
| 105 | 0.9 |
| 120 | 0.5 |
| 135 | 0.4 |
| 150 | 0.6 |
| 165 | 0.8 |
| 180 | 0.9 |
| 195 | 0.6 |
| 210 | 0.2 |
| 225 | 0.0 |
| 240 | 0.2 |
| 255 | 0.8 |
| 270 | 1.7 |
| 285 | 2.6 |
| 300 | 3.0 |
| 315 | 2.8 |
| 330 | 2.3 |
| 345 | 1.8 |

**Cc1ccc(C=C=O)cc1**

| C4-C5-C6-C7 angle (degrees) | torsional energy (kcal/mol) |
| --- | --- |
| 0 | 0.0 |
| 15 | 0.1 |
| 30 | 0.6 |
| 45 | 1.3 |
| 60 | 2.1 |
| 75 | 2.9 |
| 90 | 3.2 |
| 105 | 2.9 |
| 120 | 2.1 |
| 135 | 1.3 |
| 150 | 0.6 |
| 165 | 0.1 |
| 180 | 0.0 |
| 195 | 0.1 |
| 210 | 0.6 |
| 225 | 1.3 |
| 240 | 2.1 |
| 255 | 2.9 |
| 270 | 3.2 |
| 285 | 2.9 |
| 300 | 2.1 |
| 315 | 1.3 |
| 330 | 0.6 |
| 345 | 0.1 |